## Calculated conformers (isolated molecules, atoms numbered as in the SMILES, hydrogens last, ±0.4 kJ/mol)

### CN(C)c1ccc(C(F)F)c(/C=C/n2ccnc2)c1

| conformer | shape | ΔE (kJ/mol) |
| --- | --- | --- |
| 1 | C1-N2-C4-C5 166°; C6-C7-C8-F9 119°; C7-C11-C12-C13 -149°; C12-C13-N14-C15 3° | 0.00 |
| 2 | C1-N2-C4-C5 -166°; C6-C7-C8-F9 92°; C7-C11-C12-C13 39°; C12-C13-N14-C15 5° | 2.05 |
| 3 | C1-N2-C4-C5 167°; C6-C7-C8-F9 -24°; C7-C11-C12-C13 40°; C12-C13-N14-C15 6° | 2.10 |
| 4 | C1-N2-C4-C5 16°; C6-C7-C8-F9 -110°; C7-C11-C12-C13 144°; C12-C13-N14-C15 158° | 4.17 |
| 5 | C1-N2-C4-C5 15°; C6-C7-C8-F9 -26°; C7-C11-C12-C13 39°; C12-C13-N14-C15 -158° | 5.12 |

### CN(C)c1ccc(C(F)F)c(/C=C\n2ccnc2)c1

| conformer | shape | ΔE (kJ/mol) |
| --- | --- | --- |
| 1 | C1-N2-C4-C5 -14°; C6-C7-C8-F9 123°; C7-C11-C12-C13 139°; C12-C13-N14-C15 -47° | 0.00 |
| 2 | C1-N2-C4-C5 -169°; C6-C7-C8-F9 117°; C7-C11-C12-C13 -145°; C12-C13-N14-C15 47° | 0.16 |
| 3 | C1-N2-C4-C5 -172°; C6-C7-C8-F9 -124°; C7-C11-C12-C13 -142°; C12-C13-N14-C15 42° | 0.36 |
| 4 | C1-N2-C4-C5 17°; C6-C7-C8-F9 -106°; C7-C11-C12-C13 136°; C12-C13-N14-C15 -29° | 1.72 |
| 5 | C1-N2-C4-C5 15°; C6-C7-C8-F9 8°; C7-C11-C12-C13 84°; C12-C13-N14-C15 6° | 4.89 |

### CN(C)c1ccc([C@@](N)(O)[C@@H]2CCOC2)c(C=O)c1

| conformer | shape | ΔE (kJ/mol) |
| --- | --- | --- |
| 1 | C1-N2-C4-C5 164°; C6-C7-C8-N9 -119°; C7-C8-N9-H28 -60°; C7-C8-O10-H30 161°; C7-C8-C11-C12 -65°; hydrogen bond N9-H···O18 2.02 Å; hydrogen bond O10-H···O14 1.99 Å | 0.00 |
| 2 | C1-N2-C4-C5 -16°; C6-C7-C8-N9 17°; C7-C8-N9-H28 65°; C7-C8-O10-H30 50°; C7-C8-C11-C12 43°; hydrogen bond O10-H···O18 1.72 Å | 1.97 |
| 3 | C1-N2-C4-C5 164°; C6-C7-C8-N9 -121°; C7-C8-N9-H28 -71°; C7-C8-O10-H30 -156°; C7-C8-C11-C12 -64°; hydrogen bond N9-H···O18 2.02 Å | 4.63 |
| 4 | C1-N2-C4-C5 164°; C6-C7-C8-N9 20°; C7-C8-N9-H28 -83°; C7-C8-O10-H30 -153°; C7-C8-C11-C12 178°; hydrogen bond N9-H···O14 2.14 Å | 5.96 |
| 5 | C1-N2-C4-C5 164°; C6-C7-C8-N9 -123°; C7-C8-N9-H28 -61°; C7-C8-O10-H30 -84°; C7-C8-C11-C12 -60°; hydrogen bond N9-H···O18 1.97 Å | 10.98 |

### CN(C)c1ccc([C@@](N)(O)[C@H]2CCOC2)c(C=O)c1

| conformer | shape | ΔE (kJ/mol) |
| --- | --- | --- |
| 1 | C1-N2-C4-C5 17°; C6-C7-C8-N9 10°; C7-C8-N9-H28 -165°; C7-C8-O10-H30 64°; C7-C8-C11-C12 66°; hydrogen bond N9-H···O14 2.23 Å; hydrogen bond O10-H···O18 1.78 Å | 0.00 |
| 2 | C1-N2-C4-C5 -164°; C6-C7-C8-N9 10°; C7-C8-N9-H28 79°; C7-C8-O10-H30 64°; C7-C8-C11-C12 67°; hydrogen bond N9-H···O14 2.25 Å; hydrogen bond O10-H···O18 1.78 Å | 0.10 |
| 3 | C1-N2-C4-C5 -164°; C6-C7-C8-N9 100°; C7-C8-N9-H28 179°; C7-C8-O10-H30 -69°; C7-C8-C11-C12 -175°; hydrogen bond O10-H···O18 1.79 Å | 11.23 |
| 4 | C1-N2-C4-C5 164°; C6-C7-C8-N9 23°; C7-C8-N9-H28 66°; C7-C8-O10-H30 60°; C7-C8-C11-C12 -54°; hydrogen bond O10-H···O18 1.72 Å | 12.04 |

### CN(C)c1ccc([C@@H](Oc2cc[nH]c2)C(F)F)cc1

| conformer | shape | ΔE (kJ/mol) |
| --- | --- | --- |
| 1 | C1-N2-C4-C5 164°; C6-C7-C8-O9 -27°; C7-C8-O9-C10 -74°; C8-O9-C10-C11 -173°; C7-C8-C15-F16 175° | 0.00 |
| 2 | C1-N2-C4-C5 18°; C6-C7-C8-O9 151°; C7-C8-O9-C10 -78°; C8-O9-C10-C11 16°; C7-C8-C15-F16 57° | 3.39 |
| 3 | C1-N2-C4-C5 17°; C6-C7-C8-O9 151°; C7-C8-O9-C10 -73°; C8-O9-C10-C11 -173°; C7-C8-C15-F16 174° | 5.94 |
| 4 | C1-N2-C4-C5 163°; C6-C7-C8-O9 150°; C7-C8-O9-C10 -135°; C8-O9-C10-C11 148°; C7-C8-C15-F16 177° | 8.79 |
| 5 | C1-N2-C4-C5 -163°; C6-C7-C8-O9 147°; C7-C8-O9-C10 -158°; C8-O9-C10-C11 -178°; C7-C8-C15-F16 -49° | 9.43 |

### CN(C)c1ccc(CC=O)cn1

| conformer | shape | ΔE (kJ/mol) |
| --- | --- | --- |
| 1 | C1-N2-C4-C5 165°; C6-C7-C8-C9 -70°; C7-C8-C9-O10 116° | 0.00 |
| 2 | C1-N2-C4-C5 16°; C6-C7-C8-C9 75°; C7-C8-C9-O10 -118° | 0.14 |
| 3 | C1-N2-C4-C5 166°; C6-C7-C8-C9 114°; C7-C8-C9-O10 124° | 2.78 |
| 4 | C1-N2-C4-C5 -16°; C6-C7-C8-C9 -60°; C7-C8-C9-O10 7° | 3.19 |